**Reaction enthalpies from bond strengths, calculated (isolated molecules, 298.15 K, bond dissociation enthalpies in kJ/mol, from a machine-learned potential, ±2 kJ/mol)**

C#Cc1nc2ccc(C(C)C)cc2[nH]1 + S → CS + C#Cc1nc2ccc(CC)cc2[nH]1
Broken: C-C in C#Cc1nc2ccc(C(C)C)cc2[nH]1 316.5, S-H in S 380.5
Formed: C-S in CS 311.1, C-H in C#Cc1nc2ccc(CC)cc2[nH]1 361.8
ΔH = 697.0 - 672.9 = 24.1 kJ/mol

CSCC=Cc1cccc(C(C)(C)C)c1 + [H][H] → C + CC(C)(C)c1cccc(C=CCS)c1
Broken: C-S in CSCC=Cc1cccc(C(C)(C)C)c1 313.6, H-H in [H][H] 435.4
Formed: C-H in C 438.0, S-H in CC(C)(C)c1cccc(C=CCS)c1 366.8
ΔH = 749.0 - 804.8 = -55.8 kJ/mol

C#CC1CCC(SC)C1 + [H][H] → CS + C#CC1CCCC1
Broken: S-C in C#CC1CCC(SC)C1 291.3, H-H in [H][H] 435.4
Formed: S-H in CS 360.3, C-H in C#CC1CCCC1 402.5
ΔH = 726.7 - 762.8 = -36.1 kJ/mol

O=C(O)CC(=O)OCF + CCl → CF + O=C(O)CC(=O)OCCl
Broken: F-C in O=C(O)CC(=O)OCF 482.0, C-Cl in CCl 349.7
Formed: F-C in CF 461.5, C-Cl in O=C(O)CC(=O)OCCl 346.0
ΔH = 831.7 - 807.5 = 24.2 kJ/mol

COC(=O)CCC(C)Cc1ccccc1 + ClCl → CC(CCC(=O)OCCl)Cc1ccccc1 + Cl
Broken: C-H in COC(=O)CCC(C)Cc1ccccc1 415.7, Cl-Cl in ClCl 242.0
Formed: C-Cl in CC(CCC(=O)OCCl)Cc1ccccc1 347.5, H-Cl in Cl 431.1
ΔH = 657.7 - 778.6 = -120.9 kJ/mol

C=CCN=CCF + Br → C=CCN=CCBr + F
Broken: C-F in C=CCN=CCF 415.6, Br-H in Br 364.7
Formed: C-Br in C=CCN=CCBr 246.7, F-H in F 570.3
ΔH = 780.3 - 817.0 = -36.7 kJ/mol

CC(=O)NC1CCCC(F)O1 + N → CC(=O)NC1CCCC(N)O1 + F
Broken: C-F in CC(=O)NC1CCCC(F)O1 495.7, N-H in N 448.6
Formed: C-N in CC(=O)NC1CCCC(N)O1 379.5, F-H in F 570.3
ΔH = 944.3 - 949.8 = -5.5 kJ/mol